# Conformers (computed, isolated molecules, atoms numbered as in the SMILES, hydrogens last, ±0.1 kcal/mol)

## C[C@@H](Cc1ccc(F)cc1)OC(=O)CS

{"conformer": "1", "shape": "C1-C2-C3-C4 -72°; C2-C3-C4-C5 103°; C1-C2-O11-C12 158°; C2-O11-C12-O13 -4°; O11-C12-C14-S15 -96°", "delta_e_kcal_per_mol": 0.00}
{"conformer": "2", "shape": "C1-C2-C3-C4 56°; C2-C3-C4-C5 84°; C1-C2-O11-C12 155°; C2-O11-C12-O13 -2°; O11-C12-C14-S15 -105°", "delta_e_kcal_per_mol": 0.03}
{"conformer": "3", "shape": "C1-C2-C3-C4 -178°; C2-C3-C4-C5 78°; C1-C2-O11-C12 132°; C2-O11-C12-O13 0°; O11-C12-C14-S15 -94°", "delta_e_kcal_per_mol": 0.57}
{"conformer": "4", "shape": "C1-C2-C3-C4 -178°; C2-C3-C4-C5 83°; C1-C2-O11-C12 83°; C2-O11-C12-O13 0°; O11-C12-C14-S15 -157°", "delta_e_kcal_per_mol": 0.92}
{"conformer": "5", "shape": "C1-C2-C3-C4 -66°; C2-C3-C4-C5 104°; C1-C2-O11-C12 87°; C2-O11-C12-O13 -3°; O11-C12-C14-S15 -67°", "delta_e_kcal_per_mol": 1.14}

## C[C@@H](Cc1ccc([N+](=O)[O-])cc1)OC(=O)CCO

{"conformer": "1", "shape": "C1-C2-C3-C4 -71°; C2-C3-C4-C5 104°; C6-C7-N8-O9 -1°; C1-C2-O13-C14 157°; C2-O13-C14-O15 -1°; hydrogen bond O18-H···O15 2.16 Å", "delta_e_kcal_per_mol": 0.00}
{"conformer": "2", "shape": "C1-C2-C3-C4 -178°; C2-C3-C4-C5 82°; C6-C7-N8-O9 0°; C1-C2-O13-C14 87°; C2-O13-C14-O15 0°; hydrogen bond O18-H···O15 2.15 Å", "delta_e_kcal_per_mol": 0.15}
{"conformer": "3", "shape": "C1-C2-C3-C4 -65°; C2-C3-C4-C5 -73°; C6-C7-N8-O9 1°; C1-C2-O13-C14 82°; C2-O13-C14-O15 0°; hydrogen bond O18-H···O15 2.15 Å", "delta_e_kcal_per_mol": 0.80}
{"conformer": "4", "shape": "C1-C2-C3-C4 -179°; C2-C3-C4-C5 -101°; C6-C7-N8-O9 -179°; C1-C2-O13-C14 89°; C2-O13-C14-O15 -3°", "delta_e_kcal_per_mol": 1.48}
{"conformer": "5", "shape": "C1-C2-C3-C4 177°; C2-C3-C4-C5 -115°; C6-C7-N8-O9 180°; C1-C2-O13-C14 84°; C2-O13-C14-O15 -1°", "delta_e_kcal_per_mol": 1.49}

## C[C@@H](Cc1ccccc1)OC(=O)CC#N

{"conformer": "1", "shape": "C1-C2-C3-C4 -177°; C2-C3-C4-C5 87°; C1-C2-O10-C11 87°; C2-O10-C11-O12 -3°; O10-C11-C13-C14 -21°", "delta_e_kcal_per_mol": 0.00}
{"conformer": "2", "shape": "C1-C2-C3-C4 -68°; C2-C3-C4-C5 105°; C1-C2-O10-C11 157°; C2-O10-C11-O12 0°; O10-C11-C13-C14 31°", "delta_e_kcal_per_mol": 0.78}
{"conformer": "3", "shape": "C1-C2-C3-C4 -71°; C2-C3-C4-C5 103°; C1-C2-O10-C11 157°; C2-O10-C11-O12 -1°; O10-C11-C13-C14 180°", "delta_e_kcal_per_mol": 0.99}
{"conformer": "4", "shape": "C1-C2-C3-C4 -177°; C2-C3-C4-C5 79°; C1-C2-O10-C11 87°; C2-O10-C11-O12 -2°; O10-C11-C13-C14 177°", "delta_e_kcal_per_mol": 1.14}

## C[C@@H](Cc1ccccc1)OC(=O)C[C@@H]1CO1

{"conformer": "1", "shape": "C1-C2-C3-C4 -179°; C2-C3-C4-C5 -90°; C1-C2-O10-C11 85°; C2-O10-C11-O12 -3°; O10-C11-C13-C14 -41°", "delta_e_kcal_per_mol": 0.00}
{"conformer": "2", "shape": "C1-C2-C3-C4 -71°; C2-C3-C4-C5 -75°; C1-C2-O10-C11 156°; C2-O10-C11-O12 0°; O10-C11-C13-C14 -151°", "delta_e_kcal_per_mol": 0.01}
{"conformer": "3", "shape": "C1-C2-C3-C4 -71°; C2-C3-C4-C5 103°; C1-C2-O10-C11 156°; C2-O10-C11-O12 0°; O10-C11-C13-C14 178°", "delta_e_kcal_per_mol": 0.02}
{"conformer": "4", "shape": "C1-C2-C3-C4 -65°; C2-C3-C4-C5 105°; C1-C2-O10-C11 83°; C2-O10-C11-O12 1°; O10-C11-C13-C14 -177°", "delta_e_kcal_per_mol": 0.61}
{"conformer": "5", "shape": "C1-C2-C3-C4 -179°; C2-C3-C4-C5 -97°; C1-C2-O10-C11 84°; C2-O10-C11-O12 -1°; O10-C11-C13-C14 24°", "delta_e_kcal_per_mol": 0.62}

## C[C@@H](Cc1ccccc1)OC(=O)CF

{"conformer": "1", "shape": "C1-C2-C3-C4 -70°; C2-C3-C4-C5 -75°; C1-C2-O10-C11 156°; C2-O10-C11-O12 -1°; O10-C11-C13-F14 -1°", "delta_e_kcal_per_mol": 0.00}
{"conformer": "2", "shape": "C1-C2-C3-C4 -176°; C2-C3-C4-C5 91°; C1-C2-O10-C11 88°; C2-O10-C11-O12 -2°; O10-C11-C13-F14 1°", "delta_e_kcal_per_mol": 0.06}
{"conformer": "3", "shape": "C1-C2-C3-C4 178°; C2-C3-C4-C5 88°; C1-C2-O10-C11 130°; C2-O10-C11-O12 -9°; O10-C11-C13-F14 -7°", "delta_e_kcal_per_mol": 0.15}
{"conformer": "4", "shape": "C1-C2-C3-C4 -66°; C2-C3-C4-C5 -73°; C1-C2-O10-C11 83°; C2-O10-C11-O12 0°; O10-C11-C13-F14 -178°", "delta_e_kcal_per_mol": 0.49}
{"conformer": "5", "shape": "C1-C2-C3-C4 52°; C2-C3-C4-C5 76°; C1-C2-O10-C11 81°; C2-O10-C11-O12 0°; O10-C11-C13-F14 -6°", "delta_e_kcal_per_mol": 0.61}

## C[C@@H](Cc1ccco1)OC(=O)CC1CCC1

{"conformer": "1", "shape": "C1-C2-C3-C4 -177°; C2-C3-C4-C5 -113°; C1-C2-O9-C10 86°; C2-O9-C10-O11 -2°; O9-C10-C12-C13 172°", "delta_e_kcal_per_mol": 0.00}
{"conformer": "2", "shape": "C1-C2-C3-C4 -68°; C2-C3-C4-C5 -91°; C1-C2-O9-C10 157°; C2-O9-C10-O11 -1°; O9-C10-C12-C13 166°", "delta_e_kcal_per_mol": 0.03}
{"conformer": "3", "shape": "C1-C2-C3-C4 -65°; C2-C3-C4-C5 -89°; C1-C2-O9-C10 158°; C2-O9-C10-O11 -2°; O9-C10-C12-C13 -94°", "delta_e_kcal_per_mol": 0.08}
{"conformer": "4", "shape": "C1-C2-C3-C4 -64°; C2-C3-C4-C5 115°; C1-C2-O9-C10 81°; C2-O9-C10-O11 0°; O9-C10-C12-C13 -176°", "delta_e_kcal_per_mol": 0.11}
{"conformer": "5", "shape": "C1-C2-C3-C4 -60°; C2-C3-C4-C5 119°; C1-C2-O9-C10 158°; C2-O9-C10-O11 0°; O9-C10-C12-C13 -177°", "delta_e_kcal_per_mol": 0.24}